## Heats of reaction (computed, gas phase, 298.15 K, ±3 kJ/mol)

| reaction | heat of reaction (kJ/mol) | Gibbs energy of reaction (kJ/mol) |
| --- | --- | --- |
| Cc1ccc(C(=O)O)c(Br)c1 + NC=O → NC(=O)c1ccc(C(=O)O)c(Br)c1 + C | -28 | -15 |
| COC(=O)c1ccc(C(N)=O)cc1Br + O → NC(=O)c1ccc(C(=O)O)c(Br)c1 + CO | 22 | 17 |
| Cc1ccc(C(N)=O)cc1Br + O=CO → NC(=O)c1ccc(C(=O)O)c(Br)c1 + C | -11 | -2 |
| NC(=O)c1cc(Br)c(C(=O)O)cc1Cl + Cl → NC(=O)c1ccc(C(=O)O)c(Br)c1 + ClCl | 108 | 105 |
| N#Cc1ccc(C(Cl)CC(Br)C(F)(F)F)cc1 + Cl → N#Cc1ccc(CCC(Br)C(F)(F)F)cc1 + ClCl | 118 | 116 |
| N#Cc1ccc(CCC(N)C(F)(F)F)cc1 + Br → N#Cc1ccc(CCC(Br)C(F)(F)F)cc1 + N | 2 | 0 |
| N#Cc1ccc(CCC(Cl)C(F)(F)F)cc1 + Br → N#Cc1ccc(CCC(Br)C(F)(F)F)cc1 + Cl | -8 | -7 |
| NC(=O)c1ccc(CCC(Br)C(F)(F)F)cc1 → N#Cc1ccc(CCC(Br)C(F)(F)F)cc1 + O | 74 | 26 |
| O=C1OC(Br)CC1CCO → C=CC1CC(Br)OC1=O + O | 45 | -4 |
| CC(Cl)C1CC(Br)OC1=O → C=CC1CC(Br)OC1=O + Cl | 75 | 29 |
| CC(Br)C1CC(Br)OC1=O → C=CC1CC(Br)OC1=O + Br | 82 | 36 |
| O=C1OC(Br)CC1CCBr → C=CC1CC(Br)OC1=O + Br | 75 | 29 |